Bond lengths and angles (computed, gas phase, atoms numbered as in the SMILES, hydrogens last)

CN[C@H]1C[C@@H](O)C1

bond   length (Å)
C1-N2  1.457
N2-C3  1.459
C3-C4  1.546
C4-C5  1.547
C5-O6  1.408
C5-C7  1.548
C7-C3  1.542

angle     value (degrees)
C1-N2-C3  112.5
N2-C3-C4  110.3
N2-C3-C7  109.5
C4-C3-C7  88.0
C3-C4-C5  88.2
C4-C5-O6  113.4
C4-C5-C7  87.7
O6-C5-C7  113.5
C5-C7-C3  88.3

C#CCC[C@@H](O)C#N

bond   length (Å)
C1#C2  1.206
C2-C3  1.464
C3-C4  1.531
C4-C5  1.531
C5-O6  1.406
C5-C7  1.482
C7#N8  1.156

angle     value (degrees)
C1-C2-C3  178.9
C2-C3-C4  113.7
C3-C4-C5  114.7
C4-C5-O6  113.9
C4-C5-C7  109.9
O6-C5-C7  111.4
C5-C7-N8  177.6

CSC[C@@H](C)N1CO[C@@H]2CC[C@](S)(C(=O)O)N[C@]21C(=O)O

bond     length (Å)
C1-S2    1.801
S2-C3    1.813
C3-C4    1.526
C4-C5    1.523
C4-N6    1.463
N6-C7    1.480
C7-O8    1.417
O8-C9    1.406
C9-C10   1.507
C10-C11  1.545
C11-C12  1.546
C12-S13  1.835
C12-C14  1.547
C14=O15  1.201
C14-O16  1.329
C12-N17  1.464
N17-C18  1.449
C18-C19  1.543
C19=O20  1.206
C19-O21  1.341
C18-N6   1.453
C18-C9   1.525

angle       value (degrees)
C1-S2-C3    97.3
S2-C3-C4    112.8
C3-C4-C5    111.1
C3-C4-N6    111.5
C5-C4-N6    109.3
C4-N6-C7    113.8
C4-N6-C18   119.7
C7-N6-C18   105.6
N6-C7-O8    107.3
C7-O8-C9    105.4
O8-C9-C10   116.5
O8-C9-C18   104.4
C10-C9-C18  112.7
C9-C10-C11  107.9